Distorted molecules: computed forces (eV/Å, ±0.009) and positions (Å); atoms in the order of the SMILES, hydrogens last

## CCNC(=S)NCl

Energy above the relaxed shape: 0.140 eV

| atom | Fx (eV/Å) | Fy (eV/Å) | Fz (eV/Å) | x (Å) | y (Å) | z (Å) |
| --- | --- | --- | --- | --- | --- | --- |
| C1 | -0.765 | -0.528 | 0.746 | 0.768 | 1.867 | 0.150 |
| C2 | 0.173 | 1.222 | 0.099 | 1.067 | 0.399 | 0.489 |
| N3 | -1.700 | -1.125 | -0.311 | 0.252 | -0.499 | -0.257 |
| C4 | 1.832 | 0.361 | -0.097 | -1.003 | -0.870 | 0.144 |
| S5 | -0.120 | 0.107 | 0.119 | -1.736 | -0.460 | 1.561 |
| N6 | -0.648 | -1.508 | -0.554 | -1.720 | -1.630 | -0.750 |
| Cl7 | -0.370 | 0.537 | 0.500 | -0.810 | -2.672 | -1.890 |
| H8 | 0.228 | -0.064 | -0.828 | 0.945 | 2.103 | -0.874 |
| H9 | 0.320 | -0.018 | 0.076 | -0.288 | 2.086 | 0.357 |
| H10 | 0.195 | 0.345 | 0.354 | 1.394 | 2.507 | 0.744 |
| H11 | -0.134 | 0.049 | 0.142 | 0.902 | 0.208 | 1.543 |
| H12 | 0.274 | -0.364 | -0.221 | 2.111 | 0.214 | 0.293 |
| H13 | 0.024 | 0.179 | 0.315 | 0.542 | -0.837 | -1.168 |
| H14 | 0.691 | 0.808 | -0.340 | -2.403 | -2.258 | -0.284 |

## O=C[C@H](/C=C\B(O)O)C1CC1

Energy above the relaxed shape: 4.598 eV

| atom | Fx (eV/Å) | Fy (eV/Å) | Fz (eV/Å) | x (Å) | y (Å) | z (Å) |
| --- | --- | --- | --- | --- | --- | --- |
| O1 | -5.063 | 0.818 | 0.405 | 2.707 | -1.285 | 0.585 |
| C2 | 5.410 | 1.837 | 2.796 | 1.513 | -0.891 | 0.870 |
| C3 | 2.099 | -6.117 | -4.418 | 0.504 | -0.256 | -0.002 |
| C4 | -2.082 | 2.318 | 3.531 | -0.746 | -0.991 | 0.221 |
| C5 | 4.107 | -1.258 | -4.212 | -1.714 | -0.603 | 1.177 |
| B6 | -6.219 | 0.921 | 4.800 | -1.636 | 0.687 | 1.891 |
| O7 | 2.689 | 4.791 | 1.168 | -0.729 | 1.569 | 2.115 |
| O8 | 4.226 | 1.023 | -2.414 | -2.984 | 0.919 | 2.841 |
| C9 | -4.472 | 9.069 | 0.672 | 1.078 | -0.536 | -1.472 |
| C10 | 1.327 | 1.762 | 1.436 | 0.149 | 0.226 | -2.553 |
| C11 | -2.567 | -0.939 | 0.054 | 1.750 | 0.681 | -2.185 |
| H12 | 0.114 | -1.269 | -0.950 | 1.322 | -0.588 | 1.964 |
| H13 | 0.017 | 4.649 | 1.035 | 0.317 | 0.711 | 0.023 |
| H14 | -0.582 | -2.480 | -1.172 | -0.732 | -1.922 | -0.193 |
| H15 | -1.613 | -0.966 | 0.495 | -2.472 | -1.300 | 1.272 |
| H16 | -0.412 | -3.801 | -1.991 | -0.809 | 2.473 | 2.673 |
| H17 | -1.182 | -1.518 | 0.024 | -3.379 | 0.081 | 2.793 |
| H18 | 2.034 | -5.882 | -1.398 | 1.414 | -1.366 | -1.804 |
| H19 | 0.344 | 0.265 | 0.839 | -0.031 | -0.208 | -3.555 |
| H20 | 2.560 | -2.280 | -0.594 | -0.733 | 1.012 | -2.215 |
| H21 | -0.514 | 0.481 | 0.649 | 2.480 | 0.389 | -2.963 |
| H22 | -0.222 | -1.422 | -0.757 | 1.898 | 1.659 | -1.637 |

## C=CC/C=C/C=C\CCl

Energy above the relaxed shape: 7.268 eV

| atom | Fx (eV/Å) | Fy (eV/Å) | Fz (eV/Å) | x (Å) | y (Å) | z (Å) |
| --- | --- | --- | --- | --- | --- | --- |
| C1 | 0.256 | 11.911 | 3.007 | 2.805 | -1.636 | 0.632 |
| C2 | 0.480 | -2.192 | -1.967 | 2.226 | -0.804 | -0.263 |
| C3 | 2.779 | -0.887 | -2.071 | 2.212 | 0.734 | -0.415 |
| C4 | -8.055 | -7.823 | 2.889 | 0.957 | 1.368 | -0.476 |
| C5 | 7.175 | 8.934 | -3.896 | -0.380 | 0.502 | -0.047 |
| C6 | 7.862 | 6.484 | -1.950 | -1.592 | 1.132 | -0.317 |
| C7 | -14.881 | -0.827 | 2.707 | -2.626 | 0.569 | -0.094 |
| C8 | 3.794 | -6.030 | 5.890 | -3.015 | -0.696 | 0.382 |
| Cl9 | -0.575 | -0.343 | -0.765 | -3.794 | -1.740 | -0.755 |
| H10 | 0.632 | -6.359 | 0.108 | 2.948 | -2.574 | 0.717 |
| H11 | -1.148 | -2.982 | -2.608 | 3.264 | -0.839 | 1.623 |
| H12 | -0.145 | 1.539 | 1.093 | 1.927 | -1.422 | -1.192 |
| H13 | 1.380 | -0.551 | 0.134 | 2.658 | 1.313 | 0.390 |
| H14 | -0.652 | -0.535 | 2.676 | 2.739 | 0.980 | -1.491 |
| H15 | -0.449 | 4.206 | -1.401 | 0.691 | 2.263 | -0.791 |
| H16 | 0.559 | -4.963 | 1.246 | -0.197 | -0.434 | 0.134 |
| H17 | 1.043 | -1.723 | 0.586 | -1.715 | 2.224 | -0.656 |
| H18 | 2.229 | -1.193 | -1.025 | -3.641 | 1.239 | -0.009 |
| H19 | -2.981 | 1.447 | -1.451 | -1.884 | -1.324 | 0.765 |
| H20 | 0.695 | 1.885 | -3.203 | -3.507 | -0.971 | 1.511 |

## O=C(O)N(Cl)CCl

Energy above the relaxed shape: 0.401 eV

| atom | Fx (eV/Å) | Fy (eV/Å) | Fz (eV/Å) | x (Å) | y (Å) | z (Å) |
| --- | --- | --- | --- | --- | --- | --- |
| O1 | 0.515 | 0.699 | 0.321 | 0.998 | 0.970 | 1.129 |
| C2 | 0.733 | 1.538 | 3.975 | 0.243 | 0.038 | 1.030 |
| O3 | -0.072 | -0.005 | 0.596 | -0.341 | -0.589 | 2.055 |
| N4 | -2.195 | -2.576 | -7.040 | -0.039 | -0.497 | -0.092 |
| Cl5 | 0.741 | 0.510 | 0.478 | -1.380 | -1.613 | -0.300 |
| C6 | 0.182 | 0.292 | 1.365 | 0.213 | 0.199 | -1.376 |
| Cl7 | 0.166 | -0.249 | 0.110 | -1.046 | 1.420 | -1.749 |
| H8 | -0.003 | -0.001 | 0.021 | -0.025 | -0.140 | 2.846 |
| H9 | -0.095 | -0.283 | 0.312 | 0.258 | -0.475 | -2.220 |
| H10 | 0.027 | 0.074 | -0.138 | 1.143 | 0.733 | -1.225 |

## C=C[C@H](OC(F)(F)F)S/C=C/C1CCC1

Energy above the relaxed shape: 1.545 eV

| atom | Fx (eV/Å) | Fy (eV/Å) | Fz (eV/Å) | x (Å) | y (Å) | z (Å) |
| --- | --- | --- | --- | --- | --- | --- |
| C1 | -0.957 | 1.318 | 1.145 | 0.004 | 1.721 | -3.149 |
| C2 | -1.316 | 1.692 | 1.056 | -0.405 | 2.443 | -2.122 |
| C3 | 1.069 | -0.103 | -0.377 | 0.386 | 2.758 | -0.883 |
| O4 | -2.972 | -1.346 | -0.060 | 1.716 | 2.136 | -1.087 |
| C5 | 0.403 | 0.006 | 3.400 | 2.729 | 2.822 | -0.702 |
| F6 | 1.340 | -0.665 | 0.051 | 3.798 | 2.123 | -0.910 |
| F7 | 0.073 | -0.797 | -1.242 | 2.684 | 3.171 | 0.669 |
| F8 | 0.507 | 3.011 | -1.747 | 2.824 | 3.947 | -1.283 |
| S9 | 0.372 | 0.818 | 0.338 | -0.453 | 2.188 | 0.606 |
| C10 | -0.189 | -2.192 | 0.558 | -0.749 | 0.549 | 0.209 |
| C11 | -2.114 | -0.727 | -3.948 | -0.533 | -0.460 | 1.111 |
| C12 | 1.090 | 2.524 | 1.970 | -0.957 | -1.949 | 0.837 |
| C13 | 1.174 | -3.430 | -2.935 | 0.083 | -2.964 | 1.241 |
| C14 | -0.424 | 4.336 | -4.193 | -1.057 | -3.950 | 1.775 |
| C15 | 2.165 | 1.287 | 2.793 | -1.887 | -2.626 | 1.863 |
| H16 | 2.117 | -1.103 | -0.161 | 0.959 | 1.359 | -3.179 |
| H17 | -1.054 | -0.482 | -1.609 | -0.621 | 1.688 | -3.969 |
| H18 | 1.163 | -0.807 | -0.228 | -1.415 | 2.949 | -2.088 |
| H19 | -0.500 | -0.648 | -0.333 | 0.579 | 3.840 | -0.707 |
| H20 | 0.085 | -0.034 | 0.133 | -1.215 | 0.349 | -0.754 |
| H21 | 1.131 | 0.261 | 2.432 | -0.077 | -0.194 | 1.985 |
| H22 | -0.267 | -0.218 | -0.649 | -1.275 | -2.039 | -0.178 |
| H23 | -1.121 | 0.845 | 1.587 | 0.719 | -3.408 | 0.352 |
| H24 | 0.209 | 0.724 | 0.826 | 0.808 | -2.732 | 1.983 |
| H25 | 0.242 | -0.595 | 0.225 | -1.471 | -4.478 | 0.921 |
| H26 | 0.496 | -2.296 | 3.224 | -0.826 | -4.482 | 2.581 |
| H27 | -2.245 | -0.282 | -0.259 | -2.894 | -2.577 | 1.647 |
| H28 | -0.480 | -1.100 | -1.998 | -1.695 | -2.095 | 2.907 |

## COCC/C(=N\C[C@H]1CO1)OC

Energy above the relaxed shape: 1.900 eV

| atom | Fx (eV/Å) | Fy (eV/Å) | Fz (eV/Å) | x (Å) | y (Å) | z (Å) |
| --- | --- | --- | --- | --- | --- | --- |
| C1 | 1.775 | 4.722 | 0.125 | 0.576 | -2.210 | 2.698 |
| O2 | -0.335 | -0.173 | -0.687 | 0.327 | -1.505 | 1.512 |
| C3 | 1.752 | -1.956 | -1.018 | -1.078 | -1.338 | 1.293 |
| C4 | 1.182 | 2.038 | -0.683 | -1.235 | -0.633 | -0.023 |
| C5 | -11.403 | -5.543 | 4.747 | -0.664 | 0.874 | 0.044 |
| N6 | 9.586 | 4.129 | -4.072 | 0.329 | 1.347 | -0.260 |
| C7 | 1.055 | -0.544 | -0.390 | 1.261 | 0.534 | -1.004 |
| C8 | 0.838 | -2.128 | 5.387 | 1.033 | 0.629 | -2.552 |
| C9 | 0.733 | -1.685 | -1.115 | 1.468 | -0.458 | -3.335 |
| O10 | -0.824 | -0.109 | -1.205 | 0.083 | -0.278 | -3.003 |
| O11 | -1.075 | -1.251 | -0.896 | -1.602 | 1.602 | 0.773 |
| C12 | 2.648 | -0.478 | -0.026 | -1.327 | 2.959 | 0.977 |
| H13 | 0.777 | 0.021 | 0.455 | 1.641 | -2.281 | 2.716 |
| H14 | 0.077 | -0.552 | 0.036 | 0.224 | -1.592 | 3.542 |
| H15 | -2.118 | -4.115 | 0.007 | 0.232 | -3.136 | 2.707 |
| H16 | -1.123 | 0.660 | 0.671 | -1.411 | -0.795 | 2.137 |
| H17 | -0.063 | 1.074 | 0.146 | -1.510 | -2.380 | 1.240 |
| H18 | -0.186 | -0.167 | 0.964 | -0.785 | -1.102 | -0.922 |
| H19 | -1.082 | 0.256 | -0.306 | -2.274 | -0.545 | -0.208 |
| H20 | 0.022 | 1.343 | -0.667 | 1.241 | -0.553 | -0.653 |
| H21 | -0.089 | -0.317 | -0.387 | 2.249 | 0.945 | -0.744 |
| H22 | -0.343 | 3.391 | -1.551 | 1.089 | 1.561 | -2.910 |
| H23 | 0.021 | 0.436 | 0.081 | 1.897 | -1.371 | -2.920 |
| H24 | -0.294 | -0.249 | -0.157 | 1.768 | -0.229 | -4.351 |
| H25 | -0.688 | 0.305 | 0.465 | -2.134 | 3.375 | 1.523 |
| H26 | -0.860 | 1.195 | -0.663 | -0.381 | 2.894 | 1.596 |
| H27 | 0.019 | -0.299 | 0.736 | -1.161 | 3.496 | 0.017 |